Conformers of C[C@@H](c1cccnc1)[C@H]1C[C@@H]2CCCC[C@]2(CN)N1 (calculated, isolated molecules, atoms numbered as in the SMILES, hydrogens last, ±0.004 eV):

conformer: shape | energy above the lowest (eV)
1: C1-C2-C3-C4 -121°; C1-C2-C9-C10 65°; C15-C16-C17-N18 179°; C16-C17-N18-H42 174°; C10 on C11 axial; C17 on C16 axial; N19 on C16 equatorial | 0.000
2: C1-C2-C3-C4 -124°; C1-C2-C9-C10 66°; C15-C16-C17-N18 -179°; C16-C17-N18-H42 41°; C10 on C11 axial; C17 on C16 axial; N19 on C16 equatorial | 0.010
3: C1-C2-C3-C4 26°; C1-C2-C9-C10 -58°; C15-C16-C17-N18 -179°; C16-C17-N18-H42 43°; C10 on C11 axial; C17 on C16 axial; N19 on C16 equatorial | 0.037
4: C1-C2-C3-C4 49°; C1-C2-C9-C10 63°; C15-C16-C17-N18 -67°; C16-C17-N18-H42 59°; C10 on C11 axial; C17 on C16 axial; N19 on C16 equatorial | 0.038
5: C1-C2-C3-C4 27°; C1-C2-C9-C10 -59°; C15-C16-C17-N18 -59°; C16-C17-N18-H42 -157°; C10 on C11 axial; C17 on C16 axial; N19 on C16 equatorial | 0.072